Calculated bond dissociation enthalpies (isolated molecules, 298.15 K, from a machine-learned potential, ±0.5 kcal/mol)

Nc1cccc(NC(=O)CBr)c1

bond	radicals formed	bond dissociation enthalpy (kcal/mol)
C-N	amino radical ([NH2]) + O=C(CBr)Nc1c[c]ccc1	104.9
C-N	Nc1c[c]ccc1 + [NH]C(=O)CBr	113.0
C-N	[NH]c1cccc(N)c1 + O=[C]CBr	84.9
C-C	Nc1cccc(N[C]=O)c1 + [CH2]Br	86.1
C-Br	[CH2]C(=O)Nc1cccc(N)c1 + bromine atom ([Br])	65.9
N-H	[NH]c1cccc(NC(=O)CBr)c1 + hydrogen atom ([H])	91.9
C-H	Nc1[c]ccc(NC(=O)CBr)c1 + hydrogen atom ([H])	114.0
C-H	Nc1c[c]cc(NC(=O)CBr)c1 + hydrogen atom ([H])	112.8
C-H	Nc1cc[c]c(NC(=O)CBr)c1 + hydrogen atom ([H])	114.4
N-H	Nc1cccc([N]C(=O)CBr)c1 + hydrogen atom ([H])	97.5
C-H	Nc1cccc(NC(=O)[CH]Br)c1 + hydrogen atom ([H])	94.0
C-H	Nc1[c]c(NC(=O)CBr)ccc1 + hydrogen atom ([H])	113.9

N#CC1CN(CN)CCO1

bond	radicals formed	bond dissociation enthalpy (kcal/mol)
C-C	[C]#N + NCN1C[CH]OCC1	115.1
C-N	N#CC1C[N]CCO1 + [CH2]N	78.1
C-N	[CH2]N1CCOC(C#N)C1 + amino radical ([NH2])	81.6
C-H	N#C[C]1CN(CN)CCO1 + hydrogen atom ([H])	89.8
C-H	N#CC1[CH]N(CN)CCO1 + hydrogen atom ([H])	92.6
C-H	N#CC1CN([CH]N)CCO1 + hydrogen atom ([H])	92.1
N-H	N#CC1CN(C[NH])CCO1 + hydrogen atom ([H])	100.5
C-H	N#CC1CN(CN)[CH]CO1 + hydrogen atom ([H])	93.3
C-H	N#CC1CN(CN)C[CH]O1 + hydrogen atom ([H])	98.4